Computed tautomers (gas phase, 298.15 K, ±0.5 kcal/mol):

| tautomer A | tautomer B | ΔH (A to B) (kcal/mol) | ΔG (A to B) (kcal/mol) |
| --- | --- | --- | --- |
| CN(C)CN(C)C(O)=CCl | CN(C)CN(C)C(=O)CCl | -19.6 | -20.7 |
| CN(C)CN(C)C(O)=CF | CN(C)CN(C)C(=O)CF | -22.3 | -23.4 |
| CN(C)CN(C)C(O)=CO | CN(C)CN(C)C(=O)CO | -22.4 | -23.4 |
| CN(C)CN(C)C(O)C=O | CN(C)CN(C)C(=O)CO | -17.6 | -17.8 |
| CN(C)CN(C)C(O)=CS(C)(=O)=O | CN(C)CN(C)C(=O)CS(C)(=O)=O | -13.7 | -14.8 |
| CN(C)CN(C)C(O)=C=[N+]([O-])O | CN(C)CN(C)C(=O)C[N+](=O)[O-] | -41.9 | -43.1 |
| CN(C)CN(C)C(=O)C=[N+]([O-])O | CN(C)CN(C)C(=O)C[N+](=O)[O-] | -4.1 | -5.1 |
| CN(C)CN(C)C(O)=C[N+](=O)[O-] | CN(C)CN(C)C(=O)C[N+](=O)[O-] | -5.2 | -6.4 |
| CN(C)CN(C)C(O)=Cc1ccccc1 | CN(C)CN(C)C(=O)Cc1ccccc1 | -17.3 | -18.0 |
| CN(CBr)C(O)=CC#N | CN(CBr)C(=O)CC#N | -11.7 | -12.5 |
| CN(CBr)C(=O)C=C(O)O | CN(CBr)C(=O)CC(=O)O | -6.8 | -7.7 |
| CN(CBr)C(O)=CC(=O)O | CN(CBr)C(=O)CC(=O)O | -4.1 | -5.2 |
| CN(CBr)C(O)=CC(F)(F)F | CN(CBr)C(=O)CC(F)(F)F | -17.3 | -18.2 |
| CN(CBr)C(O)=CC=O | CN(CBr)C(=O)CC=O | -1.2 | -2.9 |
| CN(CBr)C(=O)C=CO | CN(CBr)C(=O)CC=O | 3.1 | 1.8 |
| CN(CBr)C(O)=CCN | CN(CBr)C(=O)CCN | -16.1 | -17.2 |
| CN(CBr)C(O)=CCO | CN(CBr)C(=O)CCO | -20.7 | -21.4 |